## Bond strengths, computed (isolated molecules, 298.15 K, ±2 kJ/mol)

### OB(O)COCc1ccc(C(F)(F)F)cc1

bond,radicals formed,bond dissociation enthalpy (kJ/mol)
B-O,[OH] (hydroxyl radical) + O[B]COCc1ccc(C(F)(F)F)cc1,632
C-F,OB(O)COCc1ccc([C](F)F)cc1 + [F] (fluorine atom),498
O-H,[O]B(O)COCc1ccc(C(F)(F)F)cc1 + [H] (hydrogen atom),489
C-H,OB(O)COCc1c[c]c(C(F)(F)F)cc1 + [H] (hydrogen atom),477
C-H,OB(O)COCc1[c]cc(C(F)(F)F)cc1 + [H] (hydrogen atom),477
C-C,OB(O)COCc1cc[c]cc1 + F[C](F)F,463
C-B,O[B]O + [CH2]OCc1ccc(C(F)(F)F)cc1,422
C-C,[CH2]OCB(O)O + FC(F)(F)c1cc[c]cc1,417
C-H,OB(O)[CH]OCc1ccc(C(F)(F)F)cc1 + [H] (hydrogen atom),371
C-H,OB(O)CO[CH]c1ccc(C(F)(F)F)cc1 + [H] (hydrogen atom),347
C-O,[CH2]B(O)O + [O]Cc1ccc(C(F)(F)F)cc1,341
C-O,[O]CB(O)O + [CH2]c1ccc(C(F)(F)F)cc1,297

### C#CCCN=CC=C

bond,radicals formed,bond dissociation enthalpy (kJ/mol)
C-H,[C]#CCCN=CC=C + [H] (hydrogen atom),557
C-C,[C]#C + [CH2]CN=CC=C,527
C-H,[CH]=CC=NCCC#C + [H] (hydrogen atom),468
C-H,C#CCCN=C[C]=C + [H] (hydrogen atom),442
C-C,[CH]=NCCC#C + [CH]=C (vinyl radical),439
C-H,C#CCCN=[C]C=C + [H] (hydrogen atom),414
C-H,C#C[CH]CN=CC=C + [H] (hydrogen atom),377
C-H,C#CC[CH]N=CC=C + [H] (hydrogen atom),340
C-N,C#CC[CH2] + C=CC=[N],326
C-C,C#C[CH2] + [CH2]N=CC=C,260

### C=C(C)C(O)COP(=O)(O)O

bond,radicals formed,bond dissociation enthalpy (kJ/mol)
O-P,C=C(C)C(O)CO[P](=O)O + [OH] (hydroxyl radical),528
O-H,C=C(C)C(O)COP([O])(=O)O + [H] (hydrogen atom),496
O-P,C=C(C)C(O)C[O] + O=[P](O)O,484
C-H,[CH]=C(C)C(O)COP(=O)(O)O + [H] (hydrogen atom),469
O-H,C=C(C)C([O])COP(=O)(O)O + [H] (hydrogen atom),454
C-C,C=[C]C(O)COP(=O)(O)O + [CH3] (methyl radical),422
C-H,C=C(C)C(O)[CH]OP(=O)(O)O + [H] (hydrogen atom),417
C-O,[CH2]C(O)C(=C)C + [O]P(=O)(O)O,409
C-C,C=[C]C + O=P(O)(O)OC[CH]O,387
C-H,[CH2]C(=C)C(O)COP(=O)(O)O + [H] (hydrogen atom),371
C-O,C=C(C)[CH]COP(=O)(O)O + [OH] (hydroxyl radical),368
C-H,C=C(C)[C](O)COP(=O)(O)O + [H] (hydrogen atom),345
C-C,C=C(C)[CH]O + [CH2]OP(=O)(O)O,324